Geometry (computed, isolated molecules, Å, at the energy minimum)

40
C11H23NO4S
H 2.47 1.27 0.61
S 1.09 -1.61 -2.47
H 4.42 0.39 1.70
H -4.06 0.03 1.78
H 0.41 2.15 -0.49
C -2.41 0.64 0.52
H -1.36 2.20 2.41
C -3.67 0.94 1.33
H -0.85 0.91 3.54
O 0.45 1.27 1.93
C -1.34 0.15 1.50
H -4.45 1.35 0.68
H 2.91 0.36 -0.86
C 4.25 -0.54 1.15
C -0.87 1.23 2.49
N -0.16 -0.91 -3.30
H -0.59 1.07 -1.47
H 1.09 1.36 -1.91
H -0.34 -1.69 -0.66
H 0.60 -0.79 1.73
H -0.61 -1.61 -3.88
H -2.07 1.57 0.06
C -2.75 -0.38 -0.56
H 4.83 -0.52 0.23
H 4.58 -1.38 1.76
H -3.63 -0.05 -1.12
C 0.19 0.06 1.18
H -2.99 -1.34 -0.11
C 0.88 0.08 -0.19
O 2.29 -0.90 -2.79
O 2.88 -0.73 0.89
H -3.49 1.66 2.13
C 2.37 0.32 0.09
O 0.98 -3.02 -2.69
H -1.71 -0.76 1.97
C 0.68 -1.33 -0.77
H 1.34 -2.03 -0.24
H 0.16 -0.12 -3.83
H -1.95 -0.52 -1.28
C 0.41 1.23 -1.07
SMILES: COC[C@@](C)(CS(N)(=O)=O)[C@H]1OC[C@H]1C(C)C

49
C16H28N2O3
H -0.62 -0.37 -0.76
H -2.95 2.30 0.09
C 1.16 0.66 -0.13
H -3.71 0.52 -2.33
H 3.11 0.62 1.85
H -0.58 1.55 3.47
H 1.69 -4.08 -1.35
C -0.10 0.58 -0.74
H 0.12 -0.76 3.66
H 3.36 -3.53 -1.61
H 1.00 -1.85 -0.99
H 2.66 -1.28 -1.26
C 3.16 -0.21 1.14
H -1.53 -0.23 1.56
H -3.02 2.45 -3.65
C -0.66 1.72 -1.25
H -2.83 -0.01 -0.90
C 0.13 2.87 -1.15
C 2.64 -3.83 -0.85
H 3.56 -1.09 1.64
H -1.61 -3.19 1.28
O -0.30 -1.67 1.13
H -3.92 2.77 -1.32
O -1.70 0.52 2.14
C 0.90 -1.11 1.70
H -1.04 -2.59 2.85
C -2.72 0.42 -1.89
H -1.41 1.75 -3.90
H 0.04 -3.58 1.83
C -2.01 2.38 -3.25
H -2.50 3.71 -0.88
N 1.86 1.79 -0.09
H -2.15 -0.27 -2.51
C -2.06 1.80 -1.83
H 1.47 -1.94 2.12
C 1.95 -1.64 -0.50
H 1.48 0.26 3.25
C 1.78 -0.55 0.56
C -2.91 2.71 -0.93
C -0.75 -2.82 1.82
H -0.21 3.83 -1.52
C 0.55 -0.16 2.85
C -0.42 0.98 2.56
H -1.57 3.38 -3.25
N 1.35 2.91 -0.62
H 3.01 -4.71 -0.32
H 3.83 0.09 0.35
O 2.45 -2.81 0.10
H -0.00 1.67 1.82
SMILES: COC[C@@](C)(c1cc(C(C)(C)C)cnn1)[C@@H](CCO)OC

35
C12H14ClF3N2O3
F 1.03 2.72 2.40
H 0.21 1.97 0.25
O -0.83 1.56 1.99
C -0.96 -1.03 -1.90
C 0.92 -0.52 1.24
H -1.90 -1.35 -1.46
H -3.13 -2.96 0.59
C -0.01 -0.36 -1.12
H -2.40 -0.72 0.33
C 1.33 -0.35 -3.12
H -1.65 -0.71 1.93
C 2.32 0.75 -1.21
H -1.91 -4.18 1.05
F -0.64 2.75 3.77
N -0.83 -1.35 -3.19
C 1.17 0.01 -1.77
C -0.29 -0.13 0.37
C 0.31 -1.01 -3.78
H 1.71 0.21 1.19
H 3.17 3.22 0.18
H 0.61 -0.61 2.28
Cl -2.05 1.89 -0.30
N 2.17 1.87 -0.63
H -2.46 -2.96 2.23
H 0.42 -1.28 -4.82
H 3.32 0.34 -1.36
F -0.76 3.79 1.89
H 1.30 -1.49 0.92
C -0.61 1.35 0.60
O 3.41 2.39 -0.23
C -2.23 -3.14 1.18
C -0.31 2.69 2.50
H 2.24 -0.09 -3.64
O -1.16 -2.33 0.74
C -1.48 -0.96 0.87
SMILES: COC[C@@](C)(c1cnccc1/C=N/O)[C@@H](Cl)OC(F)(F)F

35
C12H14ClF3N2O3
O 0.72 -1.86 1.94
H -0.44 0.02 -1.99
C -2.97 -0.33 -1.78
C 0.36 0.60 0.46
H 2.42 -1.04 0.03
H -2.71 0.52 -2.41
F 1.29 -1.97 4.01
F -0.82 -1.92 3.55
N 1.37 1.92 -2.62
H 1.60 -2.39 -0.76
H -1.22 -1.49 1.32
C -0.30 0.94 1.66
C 1.77 1.53 -1.47
H 2.78 1.16 -1.47
H -3.04 -1.23 -2.41
H -0.72 -1.72 -1.82
C 0.37 -2.36 3.14
F 0.33 -3.69 3.15
H 1.83 -0.90 -1.64
C 1.02 1.65 -0.19
H -0.85 0.20 2.21
Cl -0.56 -3.42 0.24
H 0.31 4.11 2.03
O -2.01 -0.51 -0.76
C 0.27 -0.81 -0.13
H 1.51 3.74 -0.12
N -0.31 2.16 2.21
C 1.62 -1.31 -0.65
H -0.10 2.68 -3.47
C 1.01 2.92 0.38
C -0.73 -0.77 -1.29
O 0.05 2.40 -2.56
C -0.26 -1.79 0.92
C 0.34 3.13 1.57
H -3.93 -0.15 -1.30
SMILES: COC[C@@](C)(c1cnccc1/C=N\O)[C@@H](Cl)OC(F)(F)F